Geometry, computed (gas phase, Å, at the energy minimum):

23
C9H10FNOS
H -2.9541 2.3423 0.9469
H -2.5688 1.6028 -1.5891
C -1.0586 0.1968 -0.8545
C -1.4249 0.8677 1.4987
C 0.9013 0.2945 0.6793
S 3.5195 -0.3304 0.0216
H -0.8356 1.3432 2.2790
C -2.3402 1.0187 -0.6992
H -1.1960 -0.7398 -1.3887
C -0.5632 -0.0425 0.6070
H -2.2022 0.2681 1.9732
C 2.5977 -2.4762 -0.8733
H -0.6737 -1.0955 0.8615
C 3.7946 -1.8353 -0.7316
O 1.3522 1.3198 1.1477
C -2.0637 1.8687 0.5370
N 1.4944 -1.8505 -0.4259
H 4.7698 -2.1792 -1.0250
F 2.4620 -3.6731 -1.4219
H -0.3194 0.7809 -1.4075
C 1.8401 -0.6902 0.0787
H -1.3447 2.6531 0.2923
H -3.1864 0.3562 -0.5060

Structure: O=C(c1nc(F)cs1)C1CCCC1

19
C7H9FO2
H 3.0056 -1.8435 -1.6954
C -2.5780 0.9370 0.1488
C 3.0357 -0.1269 -0.4365
C -1.4482 0.6608 1.1015
H 1.6655 1.6945 0.5048
O 1.7411 -0.3187 -0.0660
H -3.1772 1.7704 0.5201
O 3.5985 0.9310 -0.3737
H 3.6605 -2.1248 -0.0900
H -2.9209 -1.1375 -0.3512
H -4.2861 -0.0566 -0.7232
C -3.4812 -0.2642 -0.0195
F -4.0640 -0.5820 1.2012
H 4.6311 -1.2325 -1.2855
H -1.7171 0.3923 2.1172
C -0.1858 0.7030 0.7628
C 3.6295 -1.4153 -0.9146
C 1.0726 0.7968 0.4269
H -2.1815 1.2159 -0.8276

Structure: CC(=O)OC=C=CCCF

20
C4H11NO3Si
H -0.4991 -1.1039 1.6209
H 1.7082 2.3948 -0.4912
C -1.6853 1.6204 0.1311
Si 1.4408 1.6868 0.7780
H -2.5422 1.6995 -0.5308
N -0.2951 -2.4227 -1.7792
O -0.1859 -0.1875 1.7188
H -1.0268 -3.0969 -1.9200
C -0.0513 -2.0333 -0.5073
O -0.5674 -2.5868 0.4539
C 0.9214 -0.8899 -0.3202
H -1.1531 2.5761 0.1353
H 0.8892 2.6254 1.7694
H -0.0426 -1.8267 -2.5438
O -0.8704 0.5822 -0.3831
H -2.0199 1.3915 1.1416
C 0.2301 0.2415 0.4498
H 2.6965 1.1023 1.2844
H 1.2909 -0.5147 -1.2736
H 1.7620 -1.2581 0.2660

Structure: CO[C@](O)([SiH3])CC(N)=O

21
C5H12N2O2
O -2.5218 1.8286 0.6073
H 1.9040 -1.8815 -1.2628
N -0.2782 1.2979 0.9182
H -2.1658 2.5359 0.0609
C 0.7400 0.2534 0.9758
H -1.9529 0.0395 1.2793
C -0.4239 -0.9319 -0.8677
H 1.6788 0.6969 1.3008
H 0.4805 -0.5552 1.6752
H -0.3565 1.7554 1.8175
N 1.8790 -1.4476 -0.3455
H -0.6951 -1.7615 -0.2090
H 1.2368 0.4217 -1.0943
H 3.5520 -1.2981 0.5360
O 3.1864 -0.8539 -0.2314
H -2.4773 -0.2652 -1.0786
H -1.2693 0.9374 -1.5371
C 0.9075 -0.3620 -0.4024
C -1.5854 0.7808 0.5567
H -0.3367 -1.3363 -1.8783
C -1.5020 0.1456 -0.8205

Structure: ON[C@H]1CC[C@H](O)NC1

33
C14H11ClN4O2S
N -0.8239 2.1112 -4.2281
H 2.5961 -4.1044 0.5253
C -0.5097 -1.0380 -0.8027
S -0.0012 1.8230 -2.7681
C 0.0127 -0.0584 0.0773
C -0.5397 1.2536 0.1982
H 2.4949 0.3066 2.4088
H 0.4067 -4.9379 0.7527
C 1.7024 -1.6843 0.7780
N -1.6545 1.6381 -0.6078
N -2.0793 2.1676 -4.0362
C 0.0674 -2.2778 -0.8816
C 1.1328 -0.3910 0.8831
H 2.4961 2.4445 3.4335
C 1.6232 2.7928 2.8543
H -2.9005 2.0302 0.9833
Cl -3.7494 0.0570 0.0415
C -0.0273 2.1614 1.0840
C -1.5032 1.7976 -1.9505
C 1.1930 -2.6149 -0.0901
H 2.5523 -1.9299 1.4038
O 1.1710 3.9029 3.0142
C -2.9626 1.6783 -0.0397
H -3.6063 2.2988 -0.6503
C 1.0734 1.8106 1.8978
C 1.6433 0.5662 1.7904
C 1.7991 -3.9862 -0.2135
H -0.3440 -3.0261 -1.5450
H -1.3785 -0.8084 -1.4023
N -2.5151 1.9903 -2.7695
O 0.8339 -5.0186 -0.1030
H -0.4438 3.1565 1.1640
H 2.2404 -4.1115 -1.2017

Structure: O=Cc1cc(N(CCl)c2nnns2)c2ccc(CO)cc2c1